Conformers of CC(=O)Oc1cc(Oc2ccccc2)[nH]n1 (calculated, gas phase, atoms numbered as in the SMILES, hydrogens last, machine-learned potential, ±0.004 eV):

{"conformer": "1", "shape": "C1-C2-O4-C5 180°; C2-O4-C5-C6 38°; C6-C7-O8-C9 -35°; C7-O8-C9-C10 147°", "relative_energy_ev": 0.000}
{"conformer": "2", "shape": "C1-C2-O4-C5 179°; C2-O4-C5-C6 -24°; C6-C7-O8-C9 -33°; C7-O8-C9-C10 -39°", "relative_energy_ev": 0.008}
{"conformer": "3", "shape": "C1-C2-O4-C5 180°; C2-O4-C5-C6 -3°; C6-C7-O8-C9 80°; C7-O8-C9-C10 8°", "relative_energy_ev": 0.014}
{"conformer": "4", "shape": "C1-C2-O4-C5 -178°; C2-O4-C5-C6 -73°; C6-C7-O8-C9 -21°; C7-O8-C9-C10 129°", "relative_energy_ev": 0.023}